**Enthalpies of isomers, computed (gas phase, 298.15 K)**

C9H8FNO3 (±3 kJ/mol)

| isomer | ΔH relative to the lowest isomer listed (kJ/mol) |
| --- | --- |
| O=C(O)c1cccc(C(=O)NCF)c1 | 0 |
| CC(=O)Oc1ccc(F)cc1/C=N/O | 241 |
| O=[N+]([O-])C/C(O)=C/c1ccc(F)cc1 | 401 |

C5H8O (±0.7 kJ/mol)

| isomer | ΔH relative to the lowest isomer listed (kJ/mol) |
| --- | --- |
| C/C=C/C(C)=O | 0 |
| C/C=C\C(C)=O | 10 |